## Isomers (computed, gas phase, 298.15 K)

### C11H14BNO2 (±1 kJ/mol)

isomer                            relative enthalpy (kJ/mol)
OB(O)[C@@H]1CCC=C[C@H]1c1ccncc1   0.0
OB(O)[C@@H]1CCC=C[C@@H]1c1ccncc1  2.1

### C9H11NO2 (±0.9 kJ/mol)

isomer                           relative enthalpy (kJ/mol)
C=CO[C@@H](/C=C/CC#N)[C@@H]1CO1  0.0
C=CO[C@@H](/C=C/CC#N)[C@H]1CO1   3.0
C=CO[C@@H](/C=C\CC#N)[C@H]1CO1   4.4
C=CO[C@@H](/C=C\CC#N)[C@@H]1CO1  6.2

### C4H5O4P (±0.8 kJ/mol)

isomer              relative enthalpy (kJ/mol)
C#C/C=C\OP(=O)(O)O  0.0
C#C/C=C/OP(=O)(O)O  0.2

### C8H11NO2 (±2 kJ/mol)

isomer                    relative enthalpy (kJ/mol)
CC(C)[C@@H]1Cc2nocc2O1    0.0
C#CN1CCO[C@@H](C(C)=O)C1  44.4